Isomers, calculated (isolated molecules, 298.15 K)

C10H8BrF3 (±1 kJ/mol)

isomer: enthalpy above the lowest of these (kJ/mol)
- FC(F)(F)c1cccc(/C=C\CBr)c1: 4.8
- FC(F)(F)c1cccc(/C=C/CBr)c1: 0.0

C8H16N2O (±0.9 kJ/mol)

- C1CC[C@@H]2OCNC[C@@H]2NC1: 4.1
- C1CC[C@@H]2OCNC[C@H]2NC1: 0.0

C4H10N2O2S (±0.8 kJ/mol)

- CS[C@@H]1[C@H](NO)[C@@H]1NO: 10.8
- CSC1[C@@H](NO)[C@@H]1NO: 3.5
- CS[C@H]1[C@H](NO)[C@@H]1NO: 0.0

C10H19N2O3P (±1.1 kJ/mol)

- CC(=O)N[C@@]1([P@](C)CC(=O)CN)CCCO1: 11.6
- CC(=O)N[C@@]1([P@@](C)CC(=O)CN)CCCO1: 0.0

C13H18ClF4NO (±1.3 kJ/mol)

- FC(F)[C@@H]1C[C@@H](Cl)[C@@H]2[C@@H]3CCO[C@H]3NC[C@@]2(C(F)F)C1: 78.1
- FC(F)[C@@H]1C[C@@H](Cl)[C@@H]2[C@@H]3CCO[C@H]3NC[C@]2(C(F)F)C1: 39.8
- FC(F)[C@@H]1C[C@@H](Cl)[C@@H]2[C@H]3CCO[C@H]3NC[C@@]2(C(F)F)C1: 8.4
- FC(F)[C@@H]1C[C@H](Cl)[C@@H]2[C@@H]3CCO[C@@H]3NC[C@]2(C(F)F)C1: 0.0

C9H9F3N2 (±3 kJ/mol)

- N[N@@]1C[C@@H]1c1ccc(C(F)(F)F)cc1: 207.5
- C/N=N/Cc1ccc(C(F)(F)F)cc1: 149.2
- Nc1ccc(N2C[C@@H]2C(F)(F)F)cc1: 122.8
- N[C@@H]1N[C@H]1c1ccc(C(F)(F)F)cc1: 111.0
- N=C(CN)c1ccc(C(F)(F)F)cc1: 45.9
- N/C=N/Cc1ccc(C(F)(F)F)cc1: 36.3
- N=C(N)Cc1ccc(C(F)(F)F)cc1: 1.2
- FC(F)(F)[C@@H]1CCCc2cncnc21: 0.0